Deprotonation enthalpies (computed, isolated molecules, 298.15 K, ±2 kJ/mol)

**C1CC2COCCC2N1**

ion formed	atom	deprotonation enthalpy (kJ/mol)
C1CC2COCCC2[N-]1	N	1607.9

**C1CC2COCNC2C1**

ion formed	atom	deprotonation enthalpy (kJ/mol)
C1CC2COC[N-]C2C1	N	1585.0

**C1CC2CONC2N1**

ion formed	atom	deprotonation enthalpy (kJ/mol)
C1CC2CO[N-]C2N1	N	1586.1
C1CC2CONC2[N-]1	N	1602.6